**Geometry (computed, isolated molecules, Å, at the energy minimum)**

22
C9H10ClNO
C 1.0084 -1.8426 -1.1111
O 0.8707 -2.2648 3.0727
H -0.7027 -0.7405 4.1865
C 0.3068 -1.3265 2.5427
C 0.4648 -1.0272 1.0856
C 0.7687 -0.5770 -1.6376
H 1.3124 -2.6488 -1.7633
H -1.4832 2.9472 -2.3589
C 0.3871 0.4783 -0.8111
C 0.2392 0.2405 0.5537
C 0.1012 1.8366 -1.3880
Cl -2.4939 1.9486 -0.5028
N -0.4917 -0.4673 3.2433
H -1.1739 0.0861 2.7591
H 0.7462 2.0121 -2.2521
C 0.8623 -2.0687 0.2500
H -0.0299 1.0652 1.2004
H 0.3179 2.6146 -0.6560
C -1.3342 1.9920 -1.8645
H 0.8902 -0.4053 -2.6999
H -1.6185 1.1859 -2.5353
H 1.0521 -3.0384 0.6865
SMILES: NC(=O)c1cccc(CCCl)c1

32
C15H15NO
H -0.2064 2.1051 -2.8371
C 0.5954 -2.0439 0.7163
C -1.6803 1.5861 1.3910
H -1.2958 0.7597 -2.5210
H -0.1735 -2.1456 -3.0651
H -0.1058 -4.0589 0.7794
C -0.5877 1.7483 -0.7659
C -1.5611 1.1907 0.0615
C 0.8341 -2.0307 2.1925
N 0.8643 -0.7952 2.7736
H 0.9016 -0.7883 3.7776
C 0.1541 3.1130 1.0950
C 0.5875 -0.9564 -1.4523
H -2.2219 0.4307 -0.3351
C -0.3899 1.2585 -2.1732
C 0.7957 0.2782 -2.2835
C 0.0470 -2.1150 -2.0054
H -0.9135 2.8591 2.9436
C -0.8193 2.5457 1.9134
H 1.3078 -0.0505 0.3470
H 0.4294 -0.0106 2.3199
H -2.4436 1.1447 2.0168
C 0.2640 2.7173 -0.2328
C -0.1996 -3.2350 -1.2150
C 0.8655 -0.9386 -0.0855
H 1.7053 0.7899 -1.9633
O 1.0034 -3.0537 2.8300
H 1.0250 3.1605 -0.8635
H 0.8218 3.8658 1.4898
H -0.6061 -4.1304 -1.6634
C 0.0740 -3.2031 0.1449
H 0.9285 0.0024 -3.3302
SMILES: NC(=O)c1cccc(CCc2ccccc2)c1

26
C10H12F3N
H -0.9563 0.0125 -3.6666
C -0.4458 -1.1767 1.6813
F 2.4031 2.4228 -0.1074
C 0.0268 -0.4500 2.7679
H -2.1780 -1.6821 -2.1551
H -1.3543 0.9892 -0.9434
C 0.0278 -0.9327 0.3918
H -2.6522 0.7384 -2.1010
C 2.5211 1.8236 1.0837
C 0.9833 0.5409 2.5829
F 2.4895 2.7839 2.0152
H -0.3489 -0.6548 3.7600
H -0.4941 1.4462 -3.0667
C -0.5194 -1.6857 -0.7884
F 3.7505 1.2866 1.1243
C 0.9879 0.0610 0.2125
C 1.4567 0.7903 1.3001
H -0.7095 -2.7211 -0.5017
C -1.6709 0.3696 -1.7834
N -0.6466 0.4774 -2.8226
C -1.8187 -1.0720 -1.3215
H 0.2221 -1.6929 -1.5856
H -2.5882 -1.1120 -0.5471
H -1.1895 -1.9485 1.8355
H 1.3523 1.1148 3.4198
H 1.3515 0.2713 -0.7846
SMILES: NCCCc1cccc(C(F)(F)F)c1

36
C16H19N
H -1.4826 3.0074 0.0869
H -1.9743 0.8321 1.1904
C 2.7759 0.2148 -0.1271
H -2.5032 2.5515 -1.2741
C -3.2631 0.0488 -0.3223
H 3.1619 0.5553 2.5499
H -4.9852 0.9762 -0.9168
C -1.8409 2.1617 -0.5027
C 1.9319 -2.0063 0.7191
H -1.6374 1.2151 -3.0447
H -4.5580 -0.2555 -1.8799
C 2.4810 -0.7523 0.9955
C 1.9201 -2.5552 3.0665
C -0.6730 1.4667 -1.1476
C 1.4723 0.0825 -2.2895
H 2.6673 -1.0290 4.3764
H 1.7045 -3.2510 3.8648
H -3.4181 1.7925 0.9176
H 3.1654 1.1411 0.2986
H 0.2676 0.0036 -4.0638
H 1.7106 -2.2739 -0.3064
C 2.4608 -1.3087 3.3527
H 1.2319 -3.8687 1.5120
C 0.4807 1.2014 -0.4140
C -0.7402 1.0247 -2.4701
C -2.6335 1.2223 0.4116
H 2.3025 -0.4511 -2.7343
N -4.1905 0.5235 -1.3507
C 0.3270 0.3399 -3.0377
C 1.6562 -2.9017 1.7437
H 3.5598 -0.1955 -0.7669
C 2.7389 -0.4148 2.3213
H -3.7341 -0.6139 0.4119
H -2.4818 -0.5262 -0.8209
H 0.5409 1.5314 0.6182
C 1.5588 0.5114 -0.9678
SMILES: NCCCc1cccc(Cc2ccccc2)c1

24
C9H13NO
H -0.4564 -0.5964 -1.6480
H 1.9477 -0.0158 -1.6280
H -0.8292 2.0193 -2.8948
C -1.3046 -0.9149 1.8567
H -1.5397 0.7949 0.5716
C 1.4067 -0.6917 1.3156
O -2.6302 -1.0633 2.1509
H -0.7985 -2.6001 3.0704
H 1.9596 1.6784 0.1702
H 0.2958 2.1145 -0.2002
C 1.1934 0.7739 -1.6212
H -1.9675 0.8860 -2.6895
H 0.1623 -0.1727 -3.2397
C 1.0063 1.2894 -0.1903
N -1.1190 1.2621 -2.2883
C -0.8427 0.0977 1.0236
C -0.4184 -1.8233 2.4236
H 1.6320 -2.4024 2.5902
C 0.5185 0.2195 0.7471
H 2.4662 -0.6042 1.1131
C 0.9368 -1.7030 2.1471
H 1.5818 1.5871 -2.2414
C -0.0793 0.2307 -2.2505
H -3.1216 -0.3658 1.7121
SMILES: NCCCc1cccc(O)c1

24
C9H13NS
H 1.1023 -0.4231 1.3736
H 0.8484 -0.6229 -1.4262
C -1.4062 1.5302 -0.1234
C -1.3353 -0.9804 0.1068
H -1.0289 -1.7965 -0.5457
C -0.7909 0.3160 -0.4270
S 2.3633 1.5718 -2.6641
N 1.1885 -2.4120 0.7947
C 0.3659 0.3208 -1.2046
C -0.8599 -1.2751 1.5335
C 0.2788 2.7264 -1.3699
H 0.8605 -3.3215 1.0959
H -1.2208 -0.4950 2.2075
C -0.8735 2.7247 -0.5939
H 0.8977 -1.5264 2.7279
H 2.5754 0.2528 -2.6858
H -2.4260 -0.9438 0.1011
H -1.3117 -2.2138 1.8674
H -2.3087 1.5380 0.4743
C 0.9022 1.5175 -1.6760
C 0.6512 -1.3702 1.6723
H 0.6896 3.6570 -1.7369
H -1.3590 3.6622 -0.3610
H 2.1970 -2.4364 0.8595
SMILES: NCCCc1cccc(S)c1